Tautomeric equilibria (computed, gas phase, 298.15 K, machine-learned potential, ±0.4 kcal/mol):

tautomer A	tautomer B	ΔH (A to B) (kcal/mol)	ΔG (A to B) (kcal/mol)
COC(O)=CCS(C)=O	COC(=O)CCS(C)=O	-18.0	-18.6
COC(O)=CC[SiH3]	COC(=O)CC[SiH3]	-24.4	-24.8
COCCC(=N)O	COCCC(N)=O	-12.6	-12.8
COCC=C(N)O	COCCC(N)=O	-21.4	-21.9
COCCC=C(C)O	COCCCC(C)=O	-7.9	-8.8
C=C(O)CCCOC	COCCCC(C)=O	-11.2	-12.4
COCCCC(=N)O	COCCCC(N)=O	-12.3	-11.8
COCCC=C(N)O	COCCCC(N)=O	-20.2	-20.5
COCCC=CO	COCCCC=O	-5.9	-6.3
C=C(O)OCCCOC	COCCCOC(C)=O	-25.6	-26.1
COCC=[N+]([O-])O	COCC[N+](=O)[O-]	-12.8	-12.5
COOCC=C(O)OC	COOCCC(=O)OC	-25.4	-24.7
CS(=O)(=O)CC=CO	CS(=O)(=O)CCC=O	-4.3	-5.4
CS(=O)CC=C(O)O	CS(=O)CCC(=O)O	-15.2	-15.0
CS(=O)CC=CO	CS(=O)CCC=O	-2.8	-3.5